Calculated geometry (isolated molecules, Å, at the energy minimum)

**CN1NCCC[C@@](CN)(N(C)C)[C@@H]1S(=O)(=O)[C@@H]1CCC[C@H]2CC[C@@H]21, C17H34N4O2S**

Rotational constants (GHz): 0.379, 0.177, 0.171

58
CN1NCCC[C@@](CN)(N(C)C)[C@@H]1S(=O)(=O)[C@@H]1CCC[C@H]2CC[C@@H]21
C -0.99 1.36 -1.25
C 0.40 -3.14 -0.51
H -0.21 -1.09 3.86
C -3.43 1.44 -0.41
H 2.03 -1.60 -2.18
H -2.12 3.74 0.05
N 1.47 0.46 2.73
H -1.24 0.01 2.93
H 0.32 -4.14 -0.07
C -2.40 3.55 -0.99
C 2.88 0.11 2.82
H 4.45 -0.96 1.87
C -2.88 -0.62 -0.54
H 3.44 1.04 2.75
O -0.85 1.78 1.35
N 1.55 -2.47 0.10
H -0.33 3.40 -1.62
C -1.25 2.82 -1.70
H -0.54 -2.62 -0.29
H 3.77 -0.84 -0.35
C 0.48 -0.38 0.66
C 3.00 -0.49 0.34
C -0.53 -0.82 2.86
H -1.02 -1.68 2.41
C 1.65 -1.01 -0.16
H 0.46 -0.90 -1.96
C 1.51 -0.77 -1.69
H 0.48 -3.25 -1.60
H 1.91 1.25 -1.68
H -4.09 2.67 -2.03
H -1.48 2.75 -2.77
O 1.17 2.15 -0.01
N 2.02 0.45 -2.29
H -0.33 0.91 -1.99
S -0.01 1.36 0.26
H 3.00 0.60 0.24
H -4.49 3.34 -0.45
H -2.52 4.53 -1.47
H -4.88 -0.10 0.41
C -3.73 2.78 -1.01
H 2.94 -1.86 2.00
H 3.08 -0.31 3.81
C -4.24 0.13 -0.44
H -2.48 -0.77 0.47
C -2.35 0.68 -1.18
H 2.55 -4.28 0.03
H -3.07 1.57 0.62
H -4.80 0.02 -1.37
H -2.82 -1.54 -1.11
H 3.01 0.36 -2.48
H 2.95 -3.23 -1.34
C 3.36 -0.88 1.77
H 3.61 -2.90 0.28
H -0.43 -0.92 0.41
N 0.66 -0.50 2.09
H -2.68 0.65 -2.23
C 2.73 -3.24 -0.26
H 1.33 1.39 2.34

**COc1cnnnc1F, C4H4FN3O**

Rotational constants (GHz): 2.689, 1.616, 1.016

13
COc1cnnnc1F
N 1.64 0.62 1.51
H -0.04 0.86 -2.19
F -0.75 -2.47 0.88
H 0.85 1.59 -0.11
C -0.07 -0.35 0.17
N 0.85 -1.46 2.06
N 1.67 -0.42 2.29
C 0.03 -1.43 1.06
C -1.00 0.71 -1.70
C 0.80 0.68 0.47
O -0.95 -0.42 -0.83
H -1.76 0.48 -2.44
H -1.28 1.61 -1.15